**Conformers (computed, isolated molecules, atoms numbered as in the SMILES, hydrogens last, ±0.1 kcal/mol)**

CC(C)COC(=O)[C@H](O)Br

conformer: shape, energy above the lowest (kcal/mol)
- 1: C1-C2-C4-O5 -179°; C2-C4-O5-C6 81°; C4-O5-C6-O7 6°; O5-C6-C8-O9 -160°; C6-C8-O9-H21 -27°; hydrogen bond O9-H···O7 2.13 Å, 0.00
- 2: C1-C2-C4-O5 -63°; C2-C4-O5-C6 173°; C4-O5-C6-O7 4°; O5-C6-C8-O9 -161°; C6-C8-O9-H21 -27°; hydrogen bond O9-H···O7 2.14 Å, 0.43
- 3: C1-C2-C4-O5 -65°; C2-C4-O5-C6 103°; C4-O5-C6-O7 3°; O5-C6-C8-O9 -159°; C6-C8-O9-H21 -27°; hydrogen bond O9-H···O7 2.13 Å, 0.51
- 4: C1-C2-C4-O5 59°; C2-C4-O5-C6 102°; C4-O5-C6-O7 3°; O5-C6-C8-O9 -160°; C6-C8-O9-H21 -27°; hydrogen bond O9-H···O7 2.13 Å, 0.52
- 5: C1-C2-C4-O5 61°; C2-C4-O5-C6 174°; C4-O5-C6-O7 3°; O5-C6-C8-O9 -160°; C6-C8-O9-H21 -27°; hydrogen bond O9-H···O7 2.13 Å, 0.74

CC(C)COC(=O)[C@H](O)C#N

- 1: C1-C2-C4-O5 -179°; C2-C4-O5-C6 82°; C4-O5-C6-O7 6°; O5-C6-C8-O9 -170°; C6-C8-O9-H22 -15°; hydrogen bond O9-H···O7 2.07 Å, 0.00
- 2: C1-C2-C4-O5 175°; C2-C4-O5-C6 174°; C4-O5-C6-O7 3°; O5-C6-C8-O9 -172°; C6-C8-O9-H22 -14°; hydrogen bond O9-H···O7 2.06 Å, 0.31
- 3: C1-C2-C4-O5 -64°; C2-C4-O5-C6 103°; C4-O5-C6-O7 6°; O5-C6-C8-O9 -172°; C6-C8-O9-H22 -14°; hydrogen bond O9-H···O7 2.06 Å, 0.39
- 4: C1-C2-C4-O5 -175°; C2-C4-O5-C6 -179°; C4-O5-C6-O7 2°; O5-C6-C8-O9 -171°; C6-C8-O9-H22 -15°; hydrogen bond O9-H···O7 2.06 Å, 0.49
- 5: C1-C2-C4-O5 -59°; C2-C4-O5-C6 -83°; C4-O5-C6-O7 1°; O5-C6-C8-O9 -170°; C6-C8-O9-H22 -16°; hydrogen bond O9-H···O7 2.07 Å, 0.62

CC(C)COC(=O)[C@H](O)C(F)(F)F

- 1: C1-C2-C4-O5 62°; C2-C4-O5-C6 -178°; C4-O5-C6-O7 3°; O5-C6-C8-O9 -167°; C6-C8-O9-H24 -16°; hydrogen bond O9-H···O7 2.05 Å, 0.00
- 2: C1-C2-C4-O5 61°; C2-C4-O5-C6 105°; C4-O5-C6-O7 3°; O5-C6-C8-O9 -166°; C6-C8-O9-H24 -17°; hydrogen bond O9-H···O7 2.06 Å, 0.03
- 3: C1-C2-C4-O5 -63°; C2-C4-O5-C6 -180°; C4-O5-C6-O7 3°; O5-C6-C8-O9 -169°; C6-C8-O9-H24 -14°; hydrogen bond O9-H···O7 2.04 Å, 0.04
- 4: C1-C2-C4-O5 174°; C2-C4-O5-C6 108°; C4-O5-C6-O7 4°; O5-C6-C8-O9 -165°; C6-C8-O9-H24 -17°; hydrogen bond O9-H···O7 2.06 Å, 0.07
- 5: C1-C2-C4-O5 -174°; C2-C4-O5-C6 -105°; C4-O5-C6-O7 2°; O5-C6-C8-O9 -166°; C6-C8-O9-H24 -18°; hydrogen bond O9-H···O7 2.06 Å, 0.50

CC(C)COC(=O)[C@H](O)F

- 1: C1-C2-C4-O5 57°; C2-C4-O5-C6 82°; C4-O5-C6-O7 4°; O5-C6-C8-O9 -163°; C6-C8-O9-H21 -26°; hydrogen bond O9-H···O7 2.14 Å, 0.00
- 2: C1-C2-C4-O5 61°; C2-C4-O5-C6 179°; C4-O5-C6-O7 2°; O5-C6-C8-O9 -162°; C6-C8-O9-H21 -27°; hydrogen bond O9-H···O7 2.14 Å, 0.26
- 3: C1-C2-C4-O5 177°; C2-C4-O5-C6 -86°; C4-O5-C6-O7 2°; O5-C6-C8-O9 -163°; C6-C8-O9-H21 -27°; hydrogen bond O9-H···O7 2.14 Å, 0.36
- 4: C1-C2-C4-O5 -63°; C2-C4-O5-C6 180°; C4-O5-C6-O7 2°; O5-C6-C8-O9 -162°; C6-C8-O9-H21 -27°; hydrogen bond O9-H···O7 2.14 Å, 0.49
- 5: C1-C2-C4-O5 -64°; C2-C4-O5-C6 103°; C4-O5-C6-O7 5°; O5-C6-C8-O9 -163°; C6-C8-O9-H21 -26°; hydrogen bond O9-H···O7 2.14 Å, 0.50

C[C@H](O)C(=O)OCC(C)(C)C

- 1: C1-C2-O3-H16 -124°; C1-C2-C4-O5 121°; C2-C4-O6-C7 180°; C4-O6-C7-C8 179°; O6-C7-C8-C9 180°; hydrogen bond O3-H···O5 2.04 Å, 0.00
- 2: C1-C2-O3-H16 -125°; C1-C2-C4-O5 121°; C2-C4-O6-C7 179°; C4-O6-C7-C8 -103°; O6-C7-C8-C9 63°; hydrogen bond O3-H···O5 2.05 Å, 0.15
- 3: C1-C2-O3-H16 -124°; C1-C2-C4-O5 121°; C2-C4-O6-C7 -178°; C4-O6-C7-C8 107°; O6-C7-C8-C9 180°; hydrogen bond O3-H···O5 2.04 Å, 0.39
- 4: C1-C2-O3-H16 -163°; C1-C2-C4-O5 -33°; C2-C4-O6-C7 -179°; C4-O6-C7-C8 105°; O6-C7-C8-C9 60°, 2.39
- 5: C1-C2-O3-H16 -162°; C1-C2-C4-O5 -33°; C2-C4-O6-C7 179°; C4-O6-C7-C8 178°; O6-C7-C8-C9 62°, 2.46